Relaxed molecules: calculated positions (Å); atoms in no particular order

atom x y z
H1 -2.372 -0.824 -1.462
H2 -3.293 -2.032 -3.361
C3 1.049 1.108 2.228
H4 0.833 -1.517 -1.807
C5 -0.617 0.032 -2.483
H6 1.573 -0.060 5.176
C7 0.914 0.069 -0.492
H8 -1.910 -1.431 -4.429
H9 0.806 2.869 1.101
H10 -0.825 1.059 -2.181
H11 -0.177 -0.078 4.954
C12 0.775 -0.298 4.475
C13 0.441 -0.535 -1.582
C14 -2.388 -1.450 -3.458
H15 0.814 -1.365 4.265
C16 -1.877 -0.781 -2.425
C17 0.928 0.472 3.246
H18 -0.256 0.056 -3.513
H19 2.256 1.936 0.716
O20 0.467 1.298 -0.099
C21 1.198 1.862 0.982
H22 1.660 -0.388 0.146

Bonds of each atom but hydrogen, with their lengths:
C3: C17 1.206, C21 1.464
C5: H10 1.091, C13 1.501, C16 1.501, H18 1.092
C7: C13 1.333, O20 1.366, H22 1.083
C12: H6 1.089, H11 1.088, H15 1.088, C17 1.458
C13: H4 1.081, C5 1.501, C7 1.333
C14: H2 1.080, H8 1.082, C16 1.333
C16: H1 1.084, C5 1.501, C14 1.333
C17: C3 1.206, C12 1.458
O20: C7 1.366, C21 1.422
C21: C3 1.464, H9 1.087, H19 1.093, O20 1.422

Double bonds: C7=C13, C14=C16
Triple bond: C3#C17

SMILES: C=CC/C=C\OCC#CC

Atoms in the order of the SMILES: C14, C16, C5, C13, C7, O20, C21, C3, C17, C12


atom x y z
H1 -2.967 -2.181 0.213
H2 -3.234 -0.561 -0.411
H3 -0.052 3.640 0.832
H4 1.082 -0.944 0.471
H5 -3.349 -0.857 1.342
H6 0.541 0.445 -2.180
H7 0.957 -2.055 -2.383
O8 0.393 1.465 -0.453
C9 0.270 2.815 1.464
H10 -0.615 2.312 1.847
O11 -0.855 -0.351 1.558
O12 2.140 1.384 0.961
H13 2.422 -1.945 -1.392
H14 1.107 -3.024 -0.913
C15 0.722 -0.943 -0.555
C16 0.996 0.403 -1.192
C17 -1.370 -0.823 0.577
C18 1.060 1.826 0.668
H19 0.874 3.179 2.287
O20 -0.703 -1.166 -0.541
C21 1.339 -2.060 -1.362
H22 2.070 0.561 -1.266
C23 -2.830 -1.123 0.428

Bonds of each atom but hydrogen, with their lengths:
O8: C16 1.427, C18 1.353
C9: H3 1.088, H10 1.088, C18 1.495, H19 1.084
O11: C17 1.204
O12: C18 1.203
C15: H4 1.087, C16 1.514, O20 1.442, C21 1.510
C16: H6 1.089, O8 1.427, C15 1.514, H22 1.088
C17: O11 1.204, O20 1.346, C23 1.498
C18: O8 1.353, C9 1.495, O12 1.203
O20: C15 1.442, C17 1.346
C21: H7 1.090, H13 1.090, H14 1.088, C15 1.510
C23: H1 1.088, H2 1.088, H5 1.084, C17 1.498

Double bonds: O11=C17, O12=C18

SMILES: CC(=O)OC[C@H](C)OC(C)=O

Atoms in the order of the SMILES: C9, C18, O12, O8, C16, C15, C21, O20, C17, C23, O11


atom x y z
C1 -1.346 -0.202 -1.100
H2 0.672 0.210 1.720
H3 0.853 -2.082 -0.926
H4 3.462 0.002 -0.166
C5 -1.353 0.946 1.883
O6 2.704 -0.592 -0.096
H7 -0.270 -0.472 -2.949
C8 -0.139 0.530 1.064
H9 -0.893 -1.456 0.653
H10 -2.165 1.263 1.232
O11 -2.396 0.355 -1.259
H12 -1.104 1.769 2.552
C13 0.566 -1.033 -0.964
H14 -1.713 0.116 2.491
H15 0.230 1.383 0.489
N16 -0.417 -0.708 -1.980
C17 1.805 -0.179 -1.009
C18 -0.484 -0.602 0.114
O19 1.986 0.750 -1.748

Bonds of each atom but hydrogen, with their lengths:
C1: O11 1.199, N16 1.376, C18 1.542
C5: C8 1.522, H10 1.088, H12 1.089, H14 1.090
O6: H4 0.966, C17 1.346
C8: H2 1.091, C5 1.522, H15 1.093, C18 1.518
O11: C1 1.199
C13: H3 1.088, N16 1.451, C17 1.505, C18 1.565
N16: C1 1.376, H7 1.008, C13 1.451
C17: O6 1.346, C13 1.505, O19 1.201
C18: C1 1.542, C8 1.518, H9 1.090, C13 1.565
O19: C17 1.201

Double bonds: C1=O11, C17=O19

SMILES: CC[C@H]1C(=O)N[C@H]1C(=O)O

Atoms in the order of the SMILES: C5, C8, C18, C1, O11, N16, C13, C17, O19, O6


atom x y z
H1 -1.439 -1.971 -0.737
C2 -1.422 0.051 -1.740
N3 1.090 4.019 -1.140
C4 -1.027 -0.982 -0.821
H5 1.259 -2.706 1.934
H6 1.312 0.885 1.721
O7 0.229 0.832 -0.448
C8 -0.020 -0.457 -0.074
H9 0.498 -2.959 0.359
N10 0.821 -0.971 0.891
C11 1.030 -0.110 2.049
H12 -0.483 -2.418 1.739
C13 -0.574 2.458 -2.004
H14 -1.223 2.808 -2.786
N15 0.310 3.298 -1.555
H16 1.840 -0.524 2.646
H17 0.130 -0.039 2.672
C18 -0.640 1.126 -1.465
C19 0.498 -2.337 1.251
H20 -2.190 0.001 -2.490

Bonds of each atom but hydrogen, with their lengths:
C2: C4 1.438, C18 1.357, H20 1.075
N3: N15 1.140
C4: H1 1.075, C2 1.438, C8 1.359
O7: C8 1.365, C18 1.370
C8: C4 1.359, O7 1.365, N10 1.379
N10: C8 1.379, C11 1.458, C19 1.449
C11: H6 1.085, N10 1.458, H16 1.088, H17 1.097
C13: H14 1.075, N15 1.299, C18 1.438
N15: N3 1.140, C13 1.299
C18: C2 1.357, O7 1.370, C13 1.438
C19: H5 1.087, H9 1.087, N10 1.449, H12 1.099

Double bonds: N3=N15, C13=N15
Aromatic bonds: C2:C4, C2:C18, C4:C8, O7:C8, O7:C18

SMILES: CN(C)c1ccc(C=[N+]=[N-])o1

Atoms in the order of the SMILES: C19, N10, C11, C8, C4, C2, C18, C13, N15, N3, O7


atom x y z
H1 0.995 -1.005 0.843
C2 -0.601 0.397 1.190
H3 0.934 2.920 -1.162
C4 1.376 -0.840 -1.936
H5 2.599 3.111 -0.376
H6 -0.005 0.734 -1.443
H7 -2.365 0.203 0.187
H8 -0.470 -1.333 -0.068
H9 -0.082 -0.688 3.031
H10 -1.246 -3.100 -3.322
H11 1.860 -0.306 -2.756
C12 0.791 0.181 -0.944
H13 -3.045 -0.217 2.414
H14 2.737 0.707 -0.049
H15 -2.312 -1.097 3.860
C16 0.363 -1.739 -2.485
C17 1.798 2.461 -0.698
C18 -2.162 -0.559 2.936
H19 0.047 1.241 1.449
H20 -2.254 1.588 1.033
C21 0.192 -0.531 0.270
C22 -0.937 -0.327 2.468
C23 -0.496 -2.460 -2.927
H24 2.151 -1.430 -1.441
C25 1.862 1.142 -0.528
N26 -1.730 0.947 0.452

Bonds of each atom but hydrogen, with their lengths:
C2: H19 1.095, C21 1.529, C22 1.507, N26 1.457
C4: H11 1.092, C12 1.539, C16 1.461, H24 1.093
C12: C4 1.539, H6 1.090, C21 1.530, C25 1.498
C16: C4 1.461, C23 1.205
C17: H3 1.083, H5 1.081, C25 1.331
C18: H13 1.081, H15 1.080, C22 1.332
C21: H1 1.094, C2 1.529, H8 1.093, C12 1.530
C22: C2 1.507, H9 1.086, C18 1.332
C23: H10 1.062, C16 1.205
C25: C12 1.498, H14 1.088, C17 1.331
N26: C2 1.457, H7 1.013, H20 1.011

Double bonds: C17=C25, C18=C22
Triple bond: C16#C23

SMILES: C#CC[C@H](C=C)C[C@@H](N)C=C

Atoms in the order of the SMILES: C23, C16, C4, C12, C25, C17, C21, C2, N26, C22, C18


atom x y z
C1 -1.403 0.139 0.589
C2 -2.559 -0.773 0.329
C3 -0.029 -0.113 0.087
C4 1.031 0.703 0.790
H5 1.972 0.160 0.803
H6 -1.634 1.195 0.674
H7 -2.390 -1.668 -0.250
C8 -1.949 -0.721 1.703
H9 2.433 -2.624 -2.718
H10 -3.528 -0.321 0.186
H11 1.023 4.107 0.021
H12 1.673 1.943 -0.905
O13 2.565 -0.645 -1.246
H14 0.752 -2.923 -2.452
H15 -2.500 -0.238 2.495
C16 1.545 -1.271 -1.485
N17 1.547 -2.322 -2.357
H18 0.425 3.278 1.562
C19 1.225 2.011 0.079
C20 0.870 3.194 0.578
C21 0.210 -0.966 -0.921
H22 0.701 0.888 1.813
H23 -1.346 -1.565 2.005
H24 -0.630 -1.471 -1.382

Bonds of each atom but hydrogen, with their lengths:
C1: C2 1.495, C3 1.484, H6 1.084, C8 1.510
C2: C1 1.495, H7 1.079, C8 1.504, H10 1.079
C3: C1 1.484, C4 1.511, C21 1.342
C4: C3 1.511, H5 1.087, C19 1.501, H22 1.091
C8: C1 1.510, C2 1.504, H15 1.079, H23 1.080
O13: C16 1.220
C16: O13 1.220, N17 1.366, C21 1.481
N17: H9 1.003, H14 1.001, C16 1.366
C19: C4 1.501, H12 1.083, C20 1.332
C20: H11 1.080, H18 1.083, C19 1.332
C21: C3 1.342, C16 1.481, H24 1.083

Double bonds: C3=C21, O13=C16, C19=C20

SMILES: C=CC/C(=C\C(N)=O)C1CC1

Atoms in the order of the SMILES: C20, C19, C4, C3, C21, C16, N17, O13, C1, C8, C2


atom x y z
C1 0.544 0.331 1.350
H2 -1.219 -0.726 0.813
C3 -2.077 1.755 -0.073
H4 1.875 -1.045 -1.375
C5 1.139 1.486 1.068
C6 -0.243 -0.491 0.361
H7 1.706 2.016 1.819
H8 -1.852 1.602 0.971
C9 0.501 -1.798 0.158
C10 -1.447 1.097 -1.052
H11 2.380 -2.646 -0.619
H12 0.620 -0.094 2.345
N13 -0.435 0.153 -0.915
O14 0.310 -2.465 -1.089
H15 -0.437 -0.526 -1.662
H16 -1.689 1.306 -2.086
C17 1.605 -1.911 -0.785
H18 -2.825 2.487 -0.330
H19 1.052 1.926 0.085
H20 0.492 -2.457 1.018

Bonds of each atom but hydrogen, with their lengths:
C1: C5 1.330, C6 1.508, H12 1.085
C3: H8 1.079, C10 1.337, H18 1.078
C5: C1 1.330, H7 1.080, H19 1.080
C6: C1 1.508, H2 1.101, C9 1.518, N13 1.442
C9: C6 1.518, O14 1.427, C17 1.456, H20 1.083
C10: C3 1.337, N13 1.391, H16 1.082
N13: C6 1.442, C10 1.391, H15 1.009
O14: C9 1.427, C17 1.441
C17: H4 1.082, C9 1.456, H11 1.081, O14 1.441

Double bonds: C1=C5, C3=C10

SMILES: C=CN[C@H](C=C)[C@@H]1CO1

Atoms in the order of the SMILES: C3, C10, N13, C6, C1, C5, C9, C17, O14


atom x y z
H1 -1.304 0.314 -2.937
C2 0.542 0.420 3.351
F3 -0.274 -0.549 2.935
F4 0.146 0.837 4.536
H5 0.314 -3.122 -2.262
O6 0.565 1.474 2.520
O7 -1.548 1.130 0.826
F8 1.754 -0.136 3.483
S9 -1.313 -1.619 -1.468
H10 1.449 0.269 1.063
C11 0.105 -2.078 -2.479
H12 1.405 1.994 0.753
H13 -2.332 0.516 -1.475
H14 -0.129 -1.968 -3.535
C15 -0.228 0.733 -1.128
O16 0.864 0.944 -1.614
H17 0.977 -1.476 -2.230
C18 -0.444 1.001 0.366
C19 0.835 1.165 1.164
C20 -1.387 0.149 -1.866

Bonds of each atom but hydrogen, with their lengths:
C2: F3 1.333, F4 1.317, O6 1.342, F8 1.340
F3: C2 1.333
F4: C2 1.317
O6: C2 1.342, C19 1.417
O7: C18 1.203
F8: C2 1.340
S9: C11 1.801, C20 1.814
C11: H5 1.087, S9 1.801, H14 1.087, H17 1.088
C15: O16 1.214, C18 1.533, C20 1.493
O16: C15 1.214
C18: O7 1.203, C15 1.533, C19 1.516
C19: O6 1.417, H10 1.091, H12 1.087, C18 1.516
C20: H1 1.087, S9 1.814, H13 1.087, C15 1.493

Double bonds: O7=C18, C15=O16

SMILES: CSCC(=O)C(=O)COC(F)(F)F

Atoms in the order of the SMILES: C11, S9, C20, C15, O16, C18, O7, C19, O6, C2, F4, F3, F8